# Bond lengths and angles, computed (gas phase, atoms numbered as in the SMILES, hydrogens last)

## CCO[C@H]1C[C@@H]2CCCC[C@H]2C[C@H]1C(N)(F)F

{"bond": "C1-C2", "length_angstrom": 1.509}
{"bond": "C2-O3", "length_angstrom": 1.417}
{"bond": "O3-C4", "length_angstrom": 1.427}
{"bond": "C4-C5", "length_angstrom": 1.526}
{"bond": "C5-C6", "length_angstrom": 1.524}
{"bond": "C6-C7", "length_angstrom": 1.525}
{"bond": "C7-C8", "length_angstrom": 1.525}
{"bond": "C8-C9", "length_angstrom": 1.525}
{"bond": "C9-C10", "length_angstrom": 1.525}
{"bond": "C10-C11", "length_angstrom": 1.525}
{"bond": "C11-C12", "length_angstrom": 1.524}
{"bond": "C12-C13", "length_angstrom": 1.526}
{"bond": "C13-C14", "length_angstrom": 1.519}
{"bond": "C14-N15", "length_angstrom": 1.399}
{"bond": "C14-F16", "length_angstrom": 1.365}
{"bond": "C14-F17", "length_angstrom": 1.390}
{"bond": "C13-C4", "length_angstrom": 1.527}
{"bond": "C11-C6", "length_angstrom": 1.530}

{"angle": "C1-C2-O3", "value_degrees": 108.1}
{"angle": "C2-O3-C4", "value_degrees": 113.6}
{"angle": "O3-C4-C5", "value_degrees": 111.7}
{"angle": "O3-C4-C13", "value_degrees": 108.1}
{"angle": "C5-C4-C13", "value_degrees": 109.5}
{"angle": "C4-C5-C6", "value_degrees": 112.3}
{"angle": "C5-C6-C7", "value_degrees": 111.7}
{"angle": "C5-C6-C11", "value_degrees": 110.4}
{"angle": "C7-C6-C11", "value_degrees": 111.0}
{"angle": "C6-C7-C8", "value_degrees": 111.5}
{"angle": "C7-C8-C9", "value_degrees": 110.9}
{"angle": "C8-C9-C10", "value_degrees": 110.9}
{"angle": "C9-C10-C11", "value_degrees": 111.6}
{"angle": "C10-C11-C12", "value_degrees": 111.6}

## CCO[C@H]1C[C@H]2CCCS[C@H]2C1

{"bond": "C1-C2", "length_angstrom": 1.509}
{"bond": "C2-O3", "length_angstrom": 1.414}
{"bond": "O3-C4", "length_angstrom": 1.419}
{"bond": "C4-C5", "length_angstrom": 1.538}
{"bond": "C5-C6", "length_angstrom": 1.530}
{"bond": "C6-C7", "length_angstrom": 1.529}
{"bond": "C7-C8", "length_angstrom": 1.524}
{"bond": "C8-C9", "length_angstrom": 1.520}
{"bond": "C9-S10", "length_angstrom": 1.807}
{"bond": "S10-C11", "length_angstrom": 1.805}
{"bond": "C11-C12", "length_angstrom": 1.533}
{"bond": "C12-C4", "length_angstrom": 1.545}
{"bond": "C11-C6", "length_angstrom": 1.534}

{"angle": "C1-C2-O3", "value_degrees": 108.2}
{"angle": "C2-O3-C4", "value_degrees": 112.6}
{"angle": "O3-C4-C5", "value_degrees": 108.4}
{"angle": "O3-C4-C12", "value_degrees": 112.6}
{"angle": "C5-C4-C12", "value_degrees": 105.6}
{"angle": "C4-C5-C6", "value_degrees": 105.9}
{"angle": "C5-C6-C7", "value_degrees": 111.3}
{"angle": "C5-C6-C11", "value_degrees": 101.0}
{"angle": "C7-C6-C11", "value_degrees": 113.2}
{"angle": "C6-C7-C8", "value_degrees": 113.5}
{"angle": "C7-C8-C9", "value_degrees": 111.7}
{"angle": "C8-C9-S10", "value_degrees": 112.3}
{"angle": "C9-S10-C11", "value_degrees": 99.5}
{"angle": "S10-C11-C12", "value_degrees": 116.1}

## CCO[C@H]1C[C@H]2CCCS[C@@H]2C1

{"bond": "C1-C2", "length_angstrom": 1.509}
{"bond": "C2-O3", "length_angstrom": 1.414}
{"bond": "O3-C4", "length_angstrom": 1.417}
{"bond": "C4-C5", "length_angstrom": 1.538}
{"bond": "C5-C6", "length_angstrom": 1.527}
{"bond": "C6-C7", "length_angstrom": 1.517}
{"bond": "C7-C8", "length_angstrom": 1.529}
{"bond": "C8-C9", "length_angstrom": 1.524}
{"bond": "C9-S10", "length_angstrom": 1.813}
{"bond": "S10-C11", "length_angstrom": 1.799}
{"bond": "C11-C12", "length_angstrom": 1.522}
{"bond": "C12-C4", "length_angstrom": 1.547}
{"bond": "C11-C6", "length_angstrom": 1.525}

{"angle": "C1-C2-O3", "value_degrees": 108.3}
{"angle": "C2-O3-C4", "value_degrees": 112.9}
{"angle": "O3-C4-C5", "value_degrees": 107.9}
{"angle": "O3-C4-C12", "value_degrees": 112.6}
{"angle": "C5-C4-C12", "value_degrees": 105.7}
{"angle": "C4-C5-C6", "value_degrees": 105.4}
{"angle": "C5-C6-C7", "value_degrees": 116.9}
{"angle": "C5-C6-C11", "value_degrees": 101.5}
{"angle": "C7-C6-C11", "value_degrees": 113.0}
{"angle": "C6-C7-C8", "value_degrees": 111.3}
{"angle": "C7-C8-C9", "value_degrees": 112.9}
{"angle": "C8-C9-S10", "value_degrees": 113.4}
{"angle": "C9-S10-C11", "value_degrees": 96.0}
{"angle": "S10-C11-C12", "value_degrees": 114.8}

## CCO[C@H]1C[C@@H]2CCCS[C@H]2C1

{"bond": "C1-C2", "length_angstrom": 1.509}
{"bond": "C2-O3", "length_angstrom": 1.414}
{"bond": "O3-C4", "length_angstrom": 1.416}
{"bond": "C4-C5", "length_angstrom": 1.536}
{"bond": "C5-C6", "length_angstrom": 1.526}
{"bond": "C6-C7", "length_angstrom": 1.517}
{"bond": "C7-C8", "length_angstrom": 1.529}
{"bond": "C8-C9", "length_angstrom": 1.524}
{"bond": "C9-S10", "length_angstrom": 1.813}
{"bond": "S10-C11", "length_angstrom": 1.800}
{"bond": "C11-C12", "length_angstrom": 1.524}
{"bond": "C12-C4", "length_angstrom": 1.551}
{"bond": "C11-C6", "length_angstrom": 1.524}

{"angle": "C1-C2-O3", "value_degrees": 108.2}
{"angle": "C2-O3-C4", "value_degrees": 112.7}
{"angle": "O3-C4-C5", "value_degrees": 108.0}
{"angle": "O3-C4-C12", "value_degrees": 112.4}
{"angle": "C5-C4-C12", "value_degrees": 105.7}
{"angle": "C4-C5-C6", "value_degrees": 104.8}
{"angle": "C5-C6-C7", "value_degrees": 117.1}
{"angle": "C5-C6-C11", "value_degrees": 101.1}
{"angle": "C7-C6-C11", "value_degrees": 112.8}
{"angle": "C6-C7-C8", "value_degrees": 111.5}
{"angle": "C7-C8-C9", "value_degrees": 113.0}
{"angle": "C8-C9-S10", "value_degrees": 113.3}
{"angle": "C9-S10-C11", "value_degrees": 95.9}
{"angle": "S10-C11-C12", "value_degrees": 114.5}

## CCO[C@H]1C[C@@H]2CCCS[C@@H]2C1

{"bond": "C1-C2", "length_angstrom": 1.509}
{"bond": "C2-O3", "length_angstrom": 1.414}
{"bond": "O3-C4", "length_angstrom": 1.419}
{"bond": "C4-C5", "length_angstrom": 1.543}
{"bond": "C5-C6", "length_angstrom": 1.531}
{"bond": "C6-C7", "length_angstrom": 1.526}
{"bond": "C7-C8", "length_angstrom": 1.526}
{"bond": "C8-C9", "length_angstrom": 1.520}
{"bond": "C9-S10", "length_angstrom": 1.807}
{"bond": "S10-C11", "length_angstrom": 1.815}
{"bond": "C11-C12", "length_angstrom": 1.526}
{"bond": "C12-C4", "length_angstrom": 1.536}
{"bond": "C11-C6", "length_angstrom": 1.532}

{"angle": "C1-C2-O3", "value_degrees": 108.3}
{"angle": "C2-O3-C4", "value_degrees": 112.7}
{"angle": "O3-C4-C5", "value_degrees": 112.9}
{"angle": "O3-C4-C12", "value_degrees": 107.4}
{"angle": "C5-C4-C12", "value_degrees": 105.9}
{"angle": "C4-C5-C6", "value_degrees": 105.3}
{"angle": "C5-C6-C7", "value_degrees": 116.1}
{"angle": "C5-C6-C11", "value_degrees": 103.4}
{"angle": "C7-C6-C11", "value_degrees": 115.8}
{"angle": "C6-C7-C8", "value_degrees": 114.6}
{"angle": "C7-C8-C9", "value_degrees": 111.7}
{"angle": "C8-C9-S10", "value_degrees": 111.9}
{"angle": "C9-S10-C11", "value_degrees": 98.6}
{"angle": "S10-C11-C12", "value_degrees": 108.3}

## CCO[C@H]1C[C@H]2CCN[C@@H](OC)[C@H]21

{"bond": "C1-C2", "length_angstrom": 1.509}
{"bond": "C2-O3", "length_angstrom": 1.415}
{"bond": "O3-C4", "length_angstrom": 1.412}
{"bond": "C4-C5", "length_angstrom": 1.552}
{"bond": "C5-C6", "length_angstrom": 1.550}
{"bond": "C6-C7", "length_angstrom": 1.531}
{"bond": "C7-C8", "length_angstrom": 1.528}
{"bond": "C8-N9", "length_angstrom": 1.462}
{"bond": "N9-C10", "length_angstrom": 1.454}
{"bond": "C10-O11", "length_angstrom": 1.401}
{"bond": "O11-C12", "length_angstrom": 1.416}
{"bond": "C10-C13", "length_angstrom": 1.513}
{"bond": "C13-C4", "length_angstrom": 1.541}
{"bond": "C13-C6", "length_angstrom": 1.553}

{"angle": "C1-C2-O3", "value_degrees": 108.2}
{"angle": "C2-O3-C4", "value_degrees": 111.9}
{"angle": "O3-C4-C5", "value_degrees": 113.0}
{"angle": "O3-C4-C13", "value_degrees": 111.7}
{"angle": "C5-C4-C13", "value_degrees": 87.8}
{"angle": "C4-C5-C6", "value_degrees": 88.8}
{"angle": "C5-C6-C7", "value_degrees": 113.7}
{"angle": "C5-C6-C13", "value_degrees": 87.4}
{"angle": "C7-C6-C13", "value_degrees": 113.0}
{"angle": "C6-C7-C8", "value_degrees": 112.0}
{"angle": "C7-C8-N9", "value_degrees": 112.4}
{"angle": "C8-N9-C10", "value_degrees": 109.9}
{"angle": "N9-C10-O11", "value_degrees": 111.2}
{"angle": "N9-C10-C13", "value_degrees": 114.1}